# Reaction energies (calculated, gas phase, 298.15 K, from a machine-learned potential, ±0.03 eV)

reaction	ΔH (eV)
CC(=O)Cc1cc([Si](C)(C)C)[nH]n1 + methylamine, CN → CN=C(C)Cc1cc([Si](C)(C)C)[nH]n1 + water, O	-0.022
CC(=O)Nc1cc(-c2ccccc2)n[nH]1 + nitric acid, O[N+](=O)[O-] → CC(=O)Nc1cc(-c2ccccc2[N+](=O)[O-])n[nH]1 + water, O	-1.139
CC(=O)Nc1cc(Br)[nH]n1 + chlorine, ClCl → CC(=O)Nc1n[nH]c(Br)c1Cl + hydrogen chloride, Cl	-0.973
CC(=O)Nc1cc(C(C)=O)[nH]n1 + water, O → acetic acid, CC(=O)O + CC(=O)c1cc(N)n[nH]1	0.156
CC(=O)Nc1cc(C(C)=O)n[nH]1 + chlorine, ClCl → CC(=O)c1cc(NC(=O)CCl)[nH]n1 + hydrogen chloride, Cl	-1.127
CC(=O)Nc1cc(C(F)(F)F)[nH]n1 + methane, C → CC(=O)Nc1cc(C)[nH]n1 + fluoroform, FC(F)F	0.047